## Reaction enthalpies from bond strengths, computed (isolated molecules, 298.15 K, bond dissociation enthalpies in kcal/mol, from a machine-learned potential, ±0.6 kcal/mol)

O=C(O)CC=C(O)CC1CCC1 + chlorine, ClCl → O=C(O)CCl + OC(=CCl)CC1CCC1; broken C-C in O=C(O)CC=C(O)CC1CCC1 101.1, Cl-Cl in chlorine, ClCl 57.8; formed C-Cl in O=C(O)CCl 75.9, C-Cl in OC(=CCl)CC1CCC1 98.7; ΔH 158.9 - 174.6 = -15.7 kcal/mol